Proton affinities (calculated, gas phase, 298.15 K, from a machine-learned potential, ±0.4 kcal/mol):

Nc1cocc1Cl

| ion formed | atom | proton affinity (kcal/mol) |
| --- | --- | --- |
| [NH3+]c1cocc1Cl | N | 203.9 |

Nc1cocc1O

| ion formed | atom | proton affinity (kcal/mol) |
| --- | --- | --- |
| [NH3+]c1cocc1O | N | 208.6 |

Nc1cocc1S

| ion formed | atom | proton affinity (kcal/mol) |
| --- | --- | --- |
| [NH3+]c1cocc1S | N | 207.5 |
| Nc1cocc1[SH2+] | S | 184.6 |